# Isomers of C5H10F2N2 (calculated, gas phase, 298.15 K, from a machine-learned potential, ±0.008 eV)

isomer: ΔH relative to the lowest isomer listed (eV)
CN(C)[N@]1C[C@@H]1C(F)F: 0.101
CN(C)[N@]1C[C@H]1C(F)F: 0.000